# Horse cut from copper chloride, Cu18Cl18, computed

Root-mean-square spreads of the atoms along three axes (Å): as cut 6.2 × 2.7 × 1.6, relaxed 4.2 × 2.1 × 1.4

Energy released: 21.1 eV, ±2%

As cut (Å):
Cu (-10.66, 0.02, -0.01); Cl (-9.31, 1.32, 1.33); Cu (-7.93, -2.66, -5.33); Cu (-7.97, 0.02, -2.66); Cu (-7.99, 2.66, -5.35); Cu (-7.98, 2.63, 0.01); Cl (-6.64, -1.30, -4.00); Cl (-6.63, 1.36, -6.64); Cl (-6.65, 1.37, -1.33); Cl (-6.65, 3.96, -3.97); Cu (-5.31, 0.00, -0.06); Cu (-5.34, 2.64, -2.68); Cl (-4.00, -1.33, -1.34); Cl (-3.97, 1.33, 1.34); Cu (-2.63, 0.00, -2.63); Cu (-2.65, 2.62, -0.03); Cl (-1.34, 1.33, -1.30); Cu (-0.03, 0.04, -0.05); Cl (1.31, -1.35, -1.33); Cl (1.33, 1.34, 1.33); Cu (2.65, -0.01, -2.63); Cu (2.64, 2.64, 0.02); Cl (3.97, -1.32, -3.99); Cl (3.98, 1.34, -1.33); Cu (5.29, -2.68, -2.65); Cu (5.29, 0.00, -5.30); Cu (5.33, -0.02, 0.01); Cu (5.32, 2.66, -2.65); Cl (6.63, -1.30, -6.66); Cl (6.65, -1.34, -1.30); Cl (6.61, 1.30, -3.98); Cl (6.66, 1.33, 1.32); Cl (6.65, 3.97, -1.33); Cu (7.96, -0.01, 2.70); Cl (9.31, 1.34, 4.01); Cu (10.63, -0.03, 5.31)

Relaxed (Å):
Cu -5.08 -0.43 -2.11
Cl -6.61 1.09 -1.86
Cu -3.88 -0.48 -4.67
Cu -2.73 1.76 -3.39
Cu -6.24 0.71 -5.02
Cu -4.80 1.75 -0.77
Cl -1.96 0.40 -4.88
Cl -5.84 -1.36 -4.64
Cl -3.75 3.38 -2.32
Cl -6.54 2.76 -5.51
Cu -3.20 -0.26 -0.10
Cu -5.15 2.97 -3.90
Cl -3.38 -1.71 -1.74
Cl -3.55 1.60 1.06
Cu -0.59 -0.51 -0.64
Cu -1.33 1.89 0.46
Cl -0.76 1.54 -1.68
Cu -0.27 0.08 1.94
Cl -1.34 -1.62 1.17
Cl 0.17 2.21 2.16
Cu 1.63 0.74 -2.20
Cu 1.92 1.17 0.81
Cl 0.98 -1.56 -2.04
Cl 2.63 2.46 -0.84
Cu 2.94 -1.43 -1.20
Cu 3.74 0.35 -4.20
Cu 4.08 0.82 -0.80
Cu 6.01 0.86 -2.75
Cl 1.91 1.38 -4.36
Cl 4.96 -1.17 -0.54
Cl 5.61 -0.67 -4.19
Cl 2.25 -0.77 1.92
Cl 6.49 2.50 -1.48
Cu 4.12 0.28 2.09
Cl 5.92 1.32 2.57
Cu 6.17 1.85 0.53